# Conformers (calculated, gas phase, atoms numbered as in the SMILES, hydrogens last, ±0.4 kJ/mol)

## CC(=O)Nc1ccnc(F)n1

conformer: shape | ΔE (kJ/mol)
- 1: C1-C2-N4-C5 178°; C2-N4-C5-C6 -1° | 0.0
- 2: C1-C2-N4-C5 1°; C2-N4-C5-C6 179° | 13.9
- 3: C1-C2-N4-C5 0°; C2-N4-C5-C6 0° | 19.7

## CC(=O)Nc1ccnc(OC(C)=O)n1

- 1: C1-C2-N4-C5 -180°; C2-N4-C5-C6 1°; N8-C9-O10-C11 100°; C9-O10-C11-C12 179° | 0.0
- 2: C1-C2-N4-C5 179°; C2-N4-C5-C6 -1°; N8-C9-O10-C11 -96°; C9-O10-C11-C12 -180° | 0.5
- 3: C1-C2-N4-C5 -1°; C2-N4-C5-C6 -167°; N8-C9-O10-C11 121°; C9-O10-C11-C12 174° | 12.8
- 4: C1-C2-N4-C5 1°; C2-N4-C5-C6 -173°; N8-C9-O10-C11 109°; C9-O10-C11-C12 176° | 13.0
- 5: C1-C2-N4-C5 177°; C2-N4-C5-C6 0°; N8-C9-O10-C11 -37°; C9-O10-C11-C12 -32° | 13.0